Relaxed molecules, computed positions (Å). Atoms in the order of the SMILES, hydrogens last

FC(F)(F)NC(=S)NC1CCC1

atom  x (Å)   y (Å)   z (Å)
F1    -1.714  2.662   -0.220
C2    -1.872  2.448   1.097
F3    -0.779  2.953   1.681
F4    -2.915  3.153   1.510
N5    -2.100  1.095   1.379
C6    -1.140  0.091   1.231
S7    -1.207  -1.242  2.206
N8    -0.237  0.287   0.264
C9    0.805   -0.665  -0.038
C10   0.491   -1.895  -0.915
C11   1.881   -1.696  -1.561
C12   1.845   -0.227  -1.079
H13   -2.702  0.935   2.169
H14   -0.356  1.058   -0.372
H15   1.269   -0.976  0.897
H16   0.273   -2.828  -0.405
H17   -0.309  -1.664  -1.618
H18   2.648   -2.263  -1.038
H19   1.974   -1.871  -2.629
H20   2.760   0.236   -0.721
H21   1.386   0.411   -1.836

CC(C)/C=C\C=C/c1ccc(Cl)cc1

atom  x (Å)   y (Å)   z (Å)
C1    -2.053  -3.412  0.609
C2    -1.060  -2.548  1.385
C3    -1.219  -2.774  2.889
C4    -1.277  -1.102  1.060
C5    -0.407  -0.239  0.511
C6    0.976   -0.532  0.171
C7    1.816   0.284   -0.496
C8    1.489   1.582   -1.104
C9    0.301   1.802   -1.808
C10   0.020   3.040   -2.372
C11   0.937   4.072   -2.238
Cl12  0.588   5.620   -2.929
C13   2.138   3.878   -1.567
C14   2.408   2.632   -1.016
H15   -1.927  -3.286  -0.465
H16   -3.078  -3.134  0.864
H17   -1.922  -4.466  0.852
H18   -0.051  -2.843  1.095
H19   -0.493  -2.189  3.453
H20   -2.217  -2.476  3.214
H21   -1.084  -3.826  3.139
H22   -2.270  -0.728  1.300
H23   -0.745  0.775   0.336
H24   1.388   -1.464  0.534
H25   2.851   -0.024  -0.584
H26   -0.402  0.991   -1.934
H27   -0.897  3.203   -2.919
H28   2.846   4.688   -1.482
H29   3.342   2.476   -0.493